Calculated bond lengths and angles (isolated molecules, atoms numbered as in the SMILES, hydrogens last)

CC(=O)[C@H]1CC[C@@H]([N+](=O)[O-])[C@@H](Cl)C1:

bond	length (Å)
C1-C2	1.508
C2=O3	1.210
C2-C4	1.528
C4-C5	1.526
C5-C6	1.528
C6-C7	1.512
C7-N8	1.509
N8=O9	1.216
N8-O10	1.222
C7-C11	1.521
C11-Cl12	1.794
C11-C13	1.522
C13-C4	1.535
C1-H14	1.089
C1-H15	1.086
C1-H16	1.090
C4-H17	1.096
C5-H18	1.087
C5-H19	1.094
C6-H20	1.088
C6-H21	1.088
C7-H22	1.093
C11-H23	1.086
C13-H24	1.094
C13-H25	1.089

angle	value (degrees)
C1-C2-O3	121.5
C1-C2-C4	117.2
O3-C2-C4	121.2
C2-C4-C5	112.1
C2-C4-C13	114.4
C5-C4-C13	111.1
C4-C5-C6	112.3
C5-C6-C7	108.9
C6-C7-N8	112.8
C6-C7-C11	113.1
N8-C7-C11	108.9
C7-N8-O9	118.5
C7-N8-O10	115.9
O9-N8-O10	125.5

CC(=O)N[C@H]1C[C@@H](C(N)=O)CC[C@H]1C(C)C:

bond	length (Å)
C1-C2	1.509
C2=O3	1.222
C2-N4	1.356
N4-C5	1.453
C5-C6	1.525
C6-C7	1.535
C7-C8	1.517
C8-N9	1.361
C8=O10	1.217
C7-C11	1.527
C11-C12	1.529
C12-C13	1.539
C13-C14	1.545
C14-C15	1.528
C14-C16	1.528
C13-C5	1.535
C1-H17	1.087
C1-H18	1.088
C1-H19	1.087
N4-H20	1.001
C5-H21	1.094
C6-H22	1.090
C6-H23	1.092
C7-H24	1.095
N9-H25	1.004
N9-H26	1.002
C11-H27	1.091
C11-H28	1.090
C12-H29	1.089
C12-H30	1.093
C13-H31	1.097
C14-H32	1.092
C15-H33	1.090
C15-H34	1.092
C15-H35	1.087
C16-H36	1.089
C16-H37	1.090
C16-H38	1.094

angle	value (degrees)
C1-C2-O3	121.8
C1-C2-N4	115.9
O3-C2-N4	122.3
C2-N4-C5	120.5
N4-C5-C6	112.6
N4-C5-C13	114.4
C6-C5-C13	111.2
C5-C6-C7	109.1
C6-C7-C8	108.6
C6-C7-C11	111.5
C8-C7-C11	110.9
C7-C8-N9	115.2
C7-C8-O10	122.6
N9-C8-O10	122.2